Geometry, calculated (gas phase, Å, at the energy minimum):

25
C6H13NO4S
S 2.4300 -0.3080 -1.0101
O 3.1468 -0.8150 0.1348
C 1.9310 -1.6840 -1.9891
C -0.9188 0.6716 1.2377
H -3.5320 1.5218 1.6814
H 1.2693 1.4620 -0.1454
N -0.1734 -1.5573 0.3713
H -0.5319 1.6471 1.5419
O 1.0817 -0.2988 1.8704
C -3.1336 1.8343 0.7162
H -2.7082 2.8289 0.8522
C -2.0596 0.8809 0.2681
H 1.9278 -0.6599 1.5636
H -1.3249 0.2199 2.1476
H 2.8588 -2.1270 -2.3446
C 0.2343 -0.2127 0.7585
H 1.3713 -2.3670 -1.3595
O 3.0721 0.6402 -1.8716
H -0.9651 -1.5025 -0.2596
C 0.9316 0.4645 -0.4299
O -2.1185 0.3173 -0.8066
H -3.9280 1.8706 -0.0223
H 0.2635 0.5475 -1.2858
H 1.3391 -1.3234 -2.8258
H -0.4635 -2.0508 1.2064
SMILES: CC(=O)C[C@](N)(O)CS(C)(=O)=O

24
C8H15N
H -2.3987 -2.1038 -0.2521
N 1.7728 0.6701 0.3386
H 2.0916 2.6457 -0.2504
H 3.3206 -0.3982 1.2430
C 2.2395 -0.2916 1.3282
C 0.3589 0.7761 0.3014
H -2.3850 -0.6327 -2.2700
H -0.0762 1.6379 0.8080
H -2.2156 0.9083 0.4010
H 1.1547 -1.1312 -1.2642
H 3.4827 1.8511 0.4921
C -2.8422 -1.1242 -0.1552
H -0.4375 -1.4898 -1.9486
H 1.9998 0.0196 2.3551
C -1.9135 0.0636 -0.2034
H -3.6914 -1.0725 0.5085
H -3.6594 0.4270 -1.5231
C -0.4454 -0.1156 -0.2941
H 2.1406 2.4093 1.5099
H 1.7807 -1.2602 1.1475
C 2.4009 1.9628 0.5379
C -2.8254 -0.2396 -1.3666
H 0.0399 -2.2100 -0.4201
C 0.1076 -1.3022 -1.0236
SMILES: C/C(=C\N(C)C)C1CC1

36
C11H18F2O5
H 1.6843 3.1868 -0.9018
H -1.1334 -1.9746 -1.8963
O -2.7001 0.1818 -1.5703
O 1.9299 3.3991 1.7151
H -3.0619 -0.8218 0.1621
H 3.7224 2.7319 2.5170
H -1.0321 0.2268 1.1272
F 2.5230 -0.1034 -0.6796
C 2.0151 0.6747 0.3199
H -4.0404 -2.4363 -1.7451
H 2.3255 1.6906 2.8348
C -0.5852 -1.7843 0.2231
C -1.6129 -2.0260 -0.9120
H 3.9480 0.8421 1.0943
H -0.7661 -3.5387 1.5577
O -2.3682 -3.1937 -0.7738
F 1.6441 -0.1974 1.3145
H 3.4933 2.1967 0.0658
H 1.5923 1.8833 -2.1094
C -3.3586 -3.2886 -1.7809
H 1.7128 3.9062 2.4987
H -3.9112 -4.2053 -1.6006
C 3.1407 1.5345 0.8543
C 1.0746 2.3745 -1.2874
H -1.9086 0.6042 -1.9222
O -1.5334 -1.8971 2.4217
C -2.2567 -0.6687 -0.5564
C -0.9906 -2.4621 1.5010
H 0.4439 -2.0383 -0.0224
C -0.9466 -0.2887 0.1729
H 0.1426 2.7925 -1.6605
H -2.8987 -3.3272 -2.7721
C 0.7581 1.3766 -0.1948
O -0.1438 0.4336 -0.7440
H 0.2992 1.8804 0.6583
C 2.7983 2.3358 2.0913
SMILES: CO[C@H]1[C@H](O)[C@H](O[C@H](C)C(F)(F)CCO)[C@H]1C=O

36
C11H18F2O5
H 3.3867 0.8300 2.5866
C -0.6025 -0.0714 -0.5826
H 1.7214 -0.7950 -0.6716
H 1.4611 1.8536 -0.1709
C -2.1155 0.1567 -0.5053
H 2.3164 -1.2547 3.0443
F 3.1260 -2.4525 0.7489
C -1.7837 1.6876 -0.6212
C 3.2506 0.1402 1.7521
H 0.4679 -2.4928 -2.0016
O 2.9546 0.8740 0.5600
H -4.3160 3.5181 0.2204
C 1.9064 -1.9330 1.0941
C -3.8124 2.7883 -0.4056
H -0.4282 1.3850 0.9975
H -0.3005 -0.1753 -1.6284
H -3.7521 3.1648 -1.4301
H 4.1697 -0.4290 1.6148
O 0.6516 2.1472 -0.6074
O -0.1233 -1.1262 0.2086
C 1.0202 -2.7905 -1.1116
O -2.5836 -0.6046 -2.7104
H -4.0015 -0.7140 -1.2965
H -1.7449 1.9766 -1.6777
H 1.9952 -3.1652 -1.4154
C -2.9681 -0.4432 -1.5749
H -2.4939 -0.0537 0.4947
H 0.4711 -3.5837 -0.6101
H 3.7541 1.3203 0.2754
H 1.1702 -0.2496 2.1641
O -2.5243 2.5861 0.1363
F 1.2423 -2.9336 1.7395
C 1.1586 -1.5966 -0.1897
H -4.3902 1.8579 -0.4060
C -0.3912 1.3740 -0.0979
C 2.1079 -0.7959 2.0777
SMILES: CO[C@H]1[C@H](O)[C@@H](O[C@H](C)C(F)(F)CCO)[C@@H]1C=O